# Computed conformers (isolated molecules, atoms numbered as in the SMILES, hydrogens last, ±0.4 kJ/mol)

## Nc1cnc2c(c1)CC[C@H]2C#CC(F)F

| conformer | shape | ΔE (kJ/mol) |
| --- | --- | --- |
| 1 | H16-N1-C2-C3 24° | 0.00 |
| 2 | H16-N1-C2-C3 -24° | 0.44 |
| 3 | H16-N1-C2-C3 25° | 0.50 |

## Nc1cnc2c(c1)CN[C@H](C=O)C2

| conformer | shape | ΔE (kJ/mol) |
| --- | --- | --- |
| 1 | H14-N1-C2-C3 -25°; N9-C10-C11-O12 16° | 0.00 |
| 2 | H14-N1-C2-C3 -155°; N9-C10-C11-O12 17° | 2.98 |
| 3 | H14-N1-C2-C3 25°; N9-C10-C11-O12 -135° | 3.57 |
| 4 | H14-N1-C2-C3 -156°; N9-C10-C11-O12 -19° | 5.45 |
| 5 | H14-N1-C2-C3 25°; N9-C10-C11-O12 -142° | 6.44 |

## Nc1cncc(C(=O)O[C@H]2CCCCNC2)c1

| conformer | shape | ΔE (kJ/mol) |
| --- | --- | --- |
| 1 | H18-N1-C2-C3 157°; C5-C6-C7-O8 180°; C6-C7-O9-C10 -180°; C7-O9-C10-C11 160° | 0.00 |
| 2 | H18-N1-C2-C3 156°; C5-C6-C7-O8 179°; C6-C7-O9-C10 179°; C7-O9-C10-C11 157° | 1.06 |
| 3 | H18-N1-C2-C3 27°; C5-C6-C7-O8 -177°; C6-C7-O9-C10 178°; C7-O9-C10-C11 -71°; hydrogen bond N15-H···O8 2.21 Å | 7.41 |
| 4 | H18-N1-C2-C3 -26°; C5-C6-C7-O8 -179°; C6-C7-O9-C10 -179°; C7-O9-C10-C11 83° | 8.44 |
| 5 | H18-N1-C2-C3 -26°; C5-C6-C7-O8 -178°; C6-C7-O9-C10 -178°; C7-O9-C10-C11 166° | 15.38 |